# Bonds broken and formed (calculated, isolated molecules, 298.15 K, bond dissociation enthalpies in kJ/mol, ±2 kJ/mol)

CN(C)CC=CCc1ccccc1 + hydrogen chloride, Cl → CN(C)CC=CCc1ccc(Cl)cc1 + hydrogen, [H][H]
Broken: C-H in CN(C)CC=CCc1ccccc1 472.3, Cl-H in hydrogen chloride, Cl 431.1
Formed: C-Cl in CN(C)CC=CCc1ccc(Cl)cc1 406.4, H-H in hydrogen, [H][H] 435.4
ΔH = 903.4 - 841.8 = 61.6 kJ/mol

CN(C)CC=CCl + hydrogen peroxide, OO → OC=CCl + CN(C)CO
Broken: C-C in CN(C)CC=CCl 393.2, O-O in hydrogen peroxide, OO 209.5
Formed: C-O in OC=CCl 468.1, C-O in CN(C)CO 377.3
ΔH = 602.7 - 845.4 = -242.7 kJ/mol

CN(C)CC=CS(C)(=O)=O + hydrogen sulfide, S → CS(=O)(=O)C=CCS + dimethylamine, CNC
Broken: C-N in CN(C)CC=CS(C)(=O)=O 274.0, S-H in hydrogen sulfide, S 380.5
Formed: C-S in CS(=O)(=O)C=CCS 251.0, N-H in dimethylamine, CNC 392.6
ΔH = 654.5 - 643.6 = 10.9 kJ/mol